Calculated electron affinities of radicals (isolated molecules, 298.15 K, from a machine-learned potential, ±0.02 eV)

radical: anion | electron affinity (eV)
[O]c1ccnc(S)n1: [O-]c1ccnc(S)n1 | 3.632
Oc1ccnc([S])n1: Oc1ccnc([S-])n1 | 2.876
[O]c1ncccn1: [O-]c1ncccn1 | 3.234
[C]#CCc1cnc[nH]1: [C-]#CCc1cnc[nH]1 | 3.538
C#CCC1=CN=C[N]1: C#CCc1cnc[n-]1 | 2.645
[C]#Cc1cnc[nH]1: [C-]#Cc1cnc[nH]1 | 3.113
C#CC1=CN=C[N]1: C#Cc1cnc[n-]1 | 2.911
C=CCC1=CN=C[N]1: C=CCc1cnc[n-]1 | 2.577
CC#CC1=CN=C[N]1: CC#Cc1cnc[n-]1 | 2.698
CC(C)C1=CN=C[N]1: CC(C)c1cnc[n-]1 | 2.536
CP(C)C1=CN=C[N]1: CP(C)c1cnc[n-]1 | 2.681